Enthalpies of isomers of C14H11F3O (computed, isolated molecules, 298.15 K, machine-learned potential, ±1.2 kJ/mol)

isomer: enthalpy above the lowest of these (kJ/mol)
C#CC/C=C\C(=O)Cc1ccc(C(F)(F)F)cc1: 8.8
C#CC/C=C/C(=O)Cc1ccc(C(F)(F)F)cc1: 0.0